## Conformers (calculated, isolated molecules, atoms numbered as in the SMILES, hydrogens last, ±0.4 kJ/mol)

### C=C(/C=C\CCl)Oc1ccccc1

| conformer | shape | energy above the lowest (kJ/mol) |
| --- | --- | --- |
| 1 | C1-C2-C3-C4 177°; C3-C4-C5-Cl6 -117°; C1-C2-O7-C8 -1°; C2-O7-C8-C9 89° | 0.0 |
| 2 | C1-C2-C3-C4 -179°; C3-C4-C5-Cl6 -120°; C1-C2-O7-C8 -3°; C2-O7-C8-C9 -87° | 0.1 |
| 3 | C1-C2-C3-C4 165°; C3-C4-C5-Cl6 -139°; C1-C2-O7-C8 112°; C2-O7-C8-C9 -12° | 2.7 |
| 4 | C1-C2-C3-C4 47°; C3-C4-C5-Cl6 122°; C1-C2-O7-C8 -134°; C2-O7-C8-C9 32° | 5.0 |

### CN[C@H]1C[C@H]([C@@H](O)[C@@H]2CCCC[C@H]2N(C)C)SCO1

| conformer | shape | energy above the lowest (kJ/mol) |
| --- | --- | --- |
| 1 | C1-N2-C3-C4 -72°; C4-C5-C6-O7 55°; C5-C6-O7-H29 -167°; C5-C6-C8-C9 -40°; C12-C13-N14-C15 59°; hydrogen bond O7-H···N14 2.15 Å | 0.0 |
| 2 | C1-N2-C3-C4 162°; C4-C5-C6-O7 56°; C5-C6-O7-H29 -163°; C5-C6-C8-C9 -43°; C12-C13-N14-C15 59°; hydrogen bond O7-H···N14 2.24 Å | 8.2 |
| 3 | C1-N2-C3-C4 178°; C4-C5-C6-O7 38°; C5-C6-O7-H29 69°; C5-C6-C8-C9 -80°; C12-C13-N14-C15 -45°; N2 on C3 equatorial; C6 on C5 axial; C6 on C8 axial; N14 on C13 axial | 15.2 |
| 4 | C1-N2-C3-C4 -71°; C4-C5-C6-O7 -57°; C5-C6-O7-H29 -46°; C5-C6-C8-C9 -154°; C12-C13-N14-C15 -76° | 19.3 |
| 5 | C1-N2-C3-C4 -64°; C4-C5-C6-O7 -58°; C5-C6-O7-H29 -50°; C5-C6-C8-C9 -175°; C12-C13-N14-C15 52° | 24.7 |

### CN[C@H]1C[C@H]([C@@H](O)[C@@H]2CCCC[C@@H]2N(C)C)SCO1

| conformer | shape | energy above the lowest (kJ/mol) |
| --- | --- | --- |
| 1 | C1-N2-C3-C4 -70°; C4-C5-C6-O7 54°; C5-C6-O7-H29 -164°; C5-C6-C8-C9 -37°; C12-C13-N14-C15 48°; hydrogen bond O7-H···N14 2.22 Å | 0.0 |
| 2 | C1-N2-C3-C4 167°; C4-C5-C6-O7 43°; C5-C6-O7-H29 -173°; C5-C6-C8-C9 -65°; C12-C13-N14-C15 -39°; hydrogen bond O7-H···N14 1.94 Å | 5.7 |
| 3 | C1-N2-C3-C4 62°; C4-C5-C6-O7 166°; C5-C6-O7-H29 52°; C5-C6-C8-C9 -101°; C12-C13-N14-C15 69°; N2 on C3 axial; C6 on C5 equatorial; C6 on C8 equatorial; N14 on C13 axial | 10.7 |
| 4 | C1-N2-C3-C4 163°; C4-C5-C6-O7 -57°; C5-C6-O7-H29 -53°; C5-C6-C8-C9 -94°; C12-C13-N14-C15 55° | 14.0 |